# Geometry (computed, gas phase, Å, at the energy minimum)

## COC/C=C\C=C/C(C)(C)C, C10H18O

Rotational constants (GHz): 2.530, 0.414, 0.401

29
C10H18O
C -3.9591 -1.2321 -0.0504
O -4.3179 0.1241 -0.2042
C -3.2749 0.9975 0.1957
C -2.1376 0.9854 -0.7787
C -0.8593 0.6482 -0.5350
C -0.3214 0.2222 0.7479
C 0.9545 -0.0936 1.0355
C 2.1780 -0.0904 0.1382
C 2.4536 1.3086 -0.4230
C 3.3830 -0.5087 0.9833
C 2.0257 -1.1006 -1.0042
H -4.8102 -1.8246 -0.3723
H -3.7370 -1.4601 0.9972
H -3.0873 -1.4916 -0.6559
H -2.9473 0.7464 1.2083
H -3.7242 1.9896 0.2246
H -2.4085 1.2686 -1.7892
H -0.1738 0.6983 -1.3691
H -1.0272 0.1457 1.5650
H 1.1441 -0.3957 2.0609
H 1.6428 1.6665 -1.0538
H 3.3668 1.2941 -1.0203
H 2.5876 2.0257 0.3870
H 3.2366 -1.5059 1.4005
H 4.2883 -0.5237 0.3759
H 3.5385 0.1865 1.8094
H 2.9358 -1.1195 -1.6065
H 1.8592 -2.1023 -0.6077
H 1.1912 -0.8587 -1.6590

## COC/C=C\C=C\C(C)(C)C, C10H18O

Rotational constants (GHz): 2.162, 0.415, 0.393

29
C10H18O
C -1.6780 1.5701 3.2182
O -0.4378 1.6896 3.8796
C 0.6412 1.2537 3.0684
C 0.6430 -0.2330 2.8902
C 0.5361 -0.9014 1.7308
C 0.4008 -0.3219 0.4036
C 0.3044 -1.0758 -0.7007
C 0.1648 -0.5947 -2.1189
C -1.1085 -1.2041 -2.7141
C 0.0903 0.9243 -2.2139
C 1.3738 -1.0952 -2.9164
H -2.4414 1.9167 3.9084
H -1.8875 0.5356 2.9359
H -1.7004 2.1902 2.3157
H 0.6169 1.7750 2.1070
H 1.5417 1.5655 3.5964
H 0.7206 -0.8024 3.8089
H 0.5505 -1.9858 1.7662
H 0.3756 0.7559 0.3163
H 0.3355 -2.1577 -0.5858
H -1.2060 -0.9244 -3.7641
H -1.0839 -2.2928 -2.6546
H -1.9922 -0.8540 -2.1808
H -0.0130 1.2244 -3.2568
H 0.9926 1.3914 -1.8183
H -0.7678 1.3132 -1.6647
H 2.2977 -0.6685 -2.5263
H 1.4523 -2.1818 -2.8644
H 1.2785 -0.8120 -3.9658

## COC/C=C/C=C\CC#N, C8H11NO

Rotational constants (GHz): 2.501, 0.471, 0.414

21
C8H11NO
C -0.8788 2.6976 -2.3376
O -0.4828 1.7544 -1.3684
C 0.6981 2.1509 -0.7203
C 1.1161 1.1273 0.2793
C 0.4597 -0.0150 0.5122
C 0.9158 -0.9841 1.4937
C 0.3236 -2.1448 1.8079
C -0.9560 -2.6606 1.2086
C -0.7784 -3.9980 0.6350
N -0.6241 -5.0559 0.1956
H -1.0794 3.6716 -1.8814
H -0.1085 2.8210 -3.1045
H -1.7875 2.3248 -2.7999
H 0.5503 3.1184 -0.2198
H 1.5027 2.2970 -1.4546
H 2.0193 1.3559 0.8351
H -0.4367 -0.2114 -0.0596
H 1.8309 -0.7332 2.0180
H 0.7789 -2.7808 2.5554
H -1.3334 -2.0022 0.4301
H -1.7299 -2.7329 1.9751

## COC/C=C\C=C/CC#N, C8H11NO

Rotational constants (GHz): 1.475, 1.264, 0.744

21
C8H11NO
C 0.6126 -0.9265 -2.5609
O -0.3961 -0.5929 -1.6261
C -0.2329 0.7267 -1.1395
C -1.4502 1.0915 -0.3565
C -1.5023 1.3322 0.9585
C -0.3962 1.2547 1.9252
C 0.3778 0.1948 2.1796
C 0.2596 -1.1492 1.5148
C 1.4931 -1.4983 0.8065
N 2.4795 -1.7457 0.2562
H 1.6047 -0.8703 -2.1084
H 0.5700 -0.2594 -3.4270
H 0.4255 -1.9463 -2.8825
H -0.1287 1.4160 -1.9869
H 0.6757 0.8055 -0.5343
H -2.3636 1.1829 -0.9315
H -2.4506 1.6592 1.3712
H -0.2414 2.1375 2.5354
H 1.1407 0.2798 2.9428
H 0.0814 -1.9204 2.2660
H -0.5586 -1.1719 0.7976

## COC/C=C/C=C\CCO, C8H14O2

Rotational constants (GHz): 1.976, 0.702, 0.568

24
C8H14O2
C 2.6672 -1.1871 0.0273
O 1.7697 -2.2805 0.0197
C 1.1399 -2.4547 -1.2257
C -0.0205 -1.5331 -1.4611
C -0.5439 -0.7304 -0.5266
C -1.6643 0.1596 -0.7833
C -2.1795 1.0421 0.0905
C -1.6631 1.3138 1.4706
C -0.6874 2.4889 1.4664
O 0.4642 2.2192 0.6873
H 3.1147 -1.1529 1.0161
H 2.1603 -0.2395 -0.1656
H 3.4541 -1.3305 -0.7188
H 1.8686 -2.3390 -2.0386
H 0.7933 -3.4898 -1.2545
H -0.4448 -1.5482 -2.4608
H -0.0969 -0.7318 0.4587
H -2.1110 0.0949 -1.7696
H -3.0075 1.6576 -0.2429
H -1.1555 0.4428 1.8830
H -2.4947 1.5562 2.1350
H -1.1935 3.3912 1.1079
H -0.3292 2.6817 2.4755
H 0.1601 1.9696 -0.1904

## COC/C=C/C=C/N, C6H11NO

Rotational constants (GHz): 6.572, 0.663, 0.633

19
C6H11NO
C 2.9802 0.6517 0.5694
O 2.2875 1.5648 1.3907
C 1.0084 1.8915 0.8697
C 0.0480 0.7481 0.9208
C -0.5360 0.2194 -0.1643
C -1.4731 -0.8822 -0.1486
C -2.0222 -1.3768 -1.2707
N -2.8466 -2.4898 -1.3441
H 3.1223 1.0614 -0.4364
H 3.9510 0.4855 1.0268
H 2.4514 -0.3003 0.4850
H 0.6577 2.7181 1.4870
H 1.1043 2.2498 -0.1629
H -0.1597 0.3334 1.9019
H -0.2996 0.6425 -1.1376
H -1.7215 -1.3241 0.8108
H -1.7781 -0.9376 -2.2302
H -3.2604 -2.7734 -0.4716
H -3.5137 -2.4821 -2.0954